**Computed conformers (isolated molecules, atoms numbered as in the SMILES, hydrogens last, from a machine-learned potential, ±0.4 kJ/mol)**

**C[Si](C)(C)N1CC[C@@H]2NC[C@H]3CCN[C@]321**

conformer	shape	ΔE (kJ/mol)
1	C1-Si2-N5-C6 -86°	0.00
2	C1-Si2-N5-C6 72°	6.19
3	C1-Si2-N5-C6 35°	10.25

**C[Si](C)(C)N1CCC[C@@H](C[C@@]23CCCC[C@@H]2CCCO3)C1**

conformer	shape	ΔE (kJ/mol)
1	C1-Si2-N5-C6 -166°; C8-C9-C10-C11 -61°; C9-C10-C11-C12 90°	0.00
2	C1-Si2-N5-C6 -58°; C8-C9-C10-C11 -157°; C9-C10-C11-C12 154°	2.12
3	C1-Si2-N5-C6 -159°; C8-C9-C10-C11 -73°; C9-C10-C11-C12 -175°	4.70
4	C1-Si2-N5-C6 -179°; C8-C9-C10-C11 -173°; C9-C10-C11-C12 -85°	8.39
5	C1-Si2-N5-C6 55°; C8-C9-C10-C11 -58°; C9-C10-C11-C12 84°	12.53

**C[Si](C)(C)N1CCC[C@@H](C[C@@]23CCCC[C@H]2CCCO3)C1**

conformer	shape	ΔE (kJ/mol)
1	C1-Si2-N5-C6 72°; C8-C9-C10-C11 -147°; C9-C10-C11-C12 71°	0.00
2	C1-Si2-N5-C6 69°; C8-C9-C10-C11 -176°; C9-C10-C11-C12 48°	7.46
3	C1-Si2-N5-C6 88°; C8-C9-C10-C11 -75°; C9-C10-C11-C12 76°	12.40
4	C1-Si2-N5-C6 -64°; C8-C9-C10-C11 -68°; C9-C10-C11-C12 79°	15.20
5	C1-Si2-N5-C6 69°; C8-C9-C10-C11 -146°; C9-C10-C11-C12 -49°	23.63

**C[Si](C)(C)N1CCC[C@@H](O[C@@H]2c3n[nH]cc3[C@@H]2F)CC1**

conformer	shape	ΔE (kJ/mol)
1	C1-Si2-N5-C6 149°; C8-C9-O10-C11 -92°; C9-O10-C11-C12 31°	0.00
2	C1-Si2-N5-C6 -93°; C8-C9-O10-C11 -91°; C9-O10-C11-C12 31°	0.08
3	C1-Si2-N5-C6 -20°; C8-C9-O10-C11 -91°; C9-O10-C11-C12 29°	4.51
4	C1-Si2-N5-C6 148°; C8-C9-O10-C11 -151°; C9-O10-C11-C12 176°	8.67
5	C1-Si2-N5-C6 -158°; C8-C9-O10-C11 -150°; C9-O10-C11-C12 177°	9.77

**C[Si](C)(C)N1CCC[C@@H](O[C@H]2c3n[nH]cc3[C@H]2F)CC1**

conformer	shape	ΔE (kJ/mol)
1	C1-Si2-N5-C6 52°; C8-C9-O10-C11 -138°; C9-O10-C11-C12 -32°	0.00
2	C1-Si2-N5-C6 102°; C8-C9-O10-C11 -141°; C9-O10-C11-C12 -31°	0.58
3	C1-Si2-N5-C6 88°; C8-C9-O10-C11 -86°; C9-O10-C11-C12 -177°	3.10
4	C1-Si2-N5-C6 -116°; C8-C9-O10-C11 -143°; C9-O10-C11-C12 -32°	5.12
5	C1-Si2-N5-C6 -154°; C8-C9-O10-C11 -69°; C9-O10-C11-C12 94°	5.42

**C[Si](C)(C)N1CCC[C@@]1(CNc1nnc(F)n1C(N)=O)S(N)(=O)=O**

conformer	shape	ΔE (kJ/mol)
1	C1-Si2-N5-C6 45°; C8-C9-C10-N11 58°; C9-C10-N11-C12 98°; C10-N11-C12-N13 21°; C15-N17-C18-N19 -134°; hydrogen bond N19-H···O23 1.93 Å; hydrogen bond N22-H···N13 2.01 Å	0.00
2	C1-Si2-N5-C6 -70°; C8-C9-C10-N11 -66°; C9-C10-N11-C12 103°; C10-N11-C12-N13 17°; C15-N17-C18-N19 8°; hydrogen bond N11-H···O20 1.98 Å	5.23
3	C1-Si2-N5-C6 162°; C8-C9-C10-N11 46°; C9-C10-N11-C12 -158°; C10-N11-C12-N13 13°; C15-N17-C18-N19 8°; hydrogen bond N11-H···O20 2.04 Å	7.50
4	C1-Si2-N5-C6 37°; C8-C9-C10-N11 49°; C9-C10-N11-C12 -159°; C10-N11-C12-N13 12°; C15-N17-C18-N19 7°; hydrogen bond N11-H···O20 2.06 Å; hydrogen bond N11-H···O24 2.21 Å	7.61
5	C1-Si2-N5-C6 -67°; C8-C9-C10-N11 -65°; C9-C10-N11-C12 -176°; C10-N11-C12-N13 -5°; C15-N17-C18-N19 -162°	17.27